Calculated heats of reaction (gas phase, 298.15 K, from a machine-learned potential, ±0.7 kcal/mol):

{"reaction": "N#CC1CC(Br)CCC1=O + CO ⇌ COC1(O)CCC(Br)CC1C#N", "type": "addition of methanol to the carbonyl group", "reaction_enthalpy_kcal_per_mol": -13.5, "gibbs_energy_of_reaction_kcal_per_mol": -0.2}
{"reaction": "NC(=O)C1CCC(=O)C(S)C1 + CN ⇌ CN=C1CCC(C(N)=O)CC1S + O", "type": "imine formation with methylamine", "reaction_enthalpy_kcal_per_mol": -0.8, "gibbs_energy_of_reaction_kcal_per_mol": 0.9}
{"reaction": "O=Cc1ncccc1CO + O ⇌ OCc1cccnc1C(O)O", "type": "hydration of the carbonyl group", "reaction_enthalpy_kcal_per_mol": -7.4, "gibbs_energy_of_reaction_kcal_per_mol": 4.1}
{"reaction": "CN(C)CC=NCCO + C ⇌ C=NCCO + CCN(C)C", "type": "exchange of groups with methane", "reaction_enthalpy_kcal_per_mol": 8.2, "gibbs_energy_of_reaction_kcal_per_mol": 6.3}
{"reaction": "FC(F)c1ncns1 + O[N+](=O)[O-] ⇌ O=[N+]([O-])c1nsc(C(F)F)n1 + O", "type": "nitration of the aromatic ring with nitric acid", "reaction_enthalpy_kcal_per_mol": -19.4, "gibbs_energy_of_reaction_kcal_per_mol": -18.1}
{"reaction": "C=CC(CC#N)OC(C)=O + BrBr ⇌ CC(=O)OC(CC#N)C(Br)CBr", "type": "addition of bromine to the C=C bond", "reaction_enthalpy_kcal_per_mol": -27.1, "gibbs_energy_of_reaction_kcal_per_mol": -15.3}
{"reaction": "CCCNC(=O)OCC(=O)OC + ClCl ⇌ COC(=O)COC(=O)NCCCCl + Cl", "type": "chlorination of a saturated carbon", "reaction_enthalpy_kcal_per_mol": -29.2, "gibbs_energy_of_reaction_kcal_per_mol": -28.3}
{"reaction": "CC(=O)c1cc(F)n[nH]1 + C#N ⇌ CC(O)(C#N)c1cc(F)n[nH]1", "type": "addition of hydrogen cyanide to the carbonyl group", "reaction_enthalpy_kcal_per_mol": -4.8, "gibbs_energy_of_reaction_kcal_per_mol": 6.7}
{"reaction": "Cc1nnc(O)c(OCN)c1Cl + ClCl ⇌ Cc1nnc(O)c(OC(N)Cl)c1Cl + Cl", "type": "chlorination of a saturated carbon", "reaction_enthalpy_kcal_per_mol": -30.9, "gibbs_energy_of_reaction_kcal_per_mol": -30.4}
{"reaction": "Cc1ccc(-c2c[nH]c(=O)nc2N)cc1 + O[N+](=O)[O-] ⇌ Cc1ccc(-c2c[nH]c(=O)nc2N)c([N+](=O)[O-])c1 + O", "type": "nitration of the aromatic ring with nitric acid", "reaction_enthalpy_kcal_per_mol": -26.2, "gibbs_energy_of_reaction_kcal_per_mol": -24.7}
{"reaction": "CC(=O)CCC(=O)OO + CN ⇌ CN=C(C)CCC(=O)OO + O", "type": "imine formation with methylamine", "reaction_enthalpy_kcal_per_mol": -1.2, "gibbs_energy_of_reaction_kcal_per_mol": -0.1}
{"reaction": "C=Cc1cccc(OC(F)(F)F)c1 + C=CC=C ⇌ FC(F)(F)Oc1cccc(C2CC=CCC2)c1", "type": "Diels-Alder reaction with 1,3-butadiene", "reaction_enthalpy_kcal_per_mol": -38.3, "gibbs_energy_of_reaction_kcal_per_mol": -23.3}